## Conformers, calculated (isolated molecules, atoms numbered as in the SMILES, hydrogens last, from a machine-learned potential, ±0.4 kJ/mol)

### CP(C)[C@H]1CC[C@H](C(F)(F)F)C1=O

conformer,shape,relative energy (kJ/mol)
1,C1-P2-C4-C5 75°; C6-C7-C8-F9 61°,0.00
2,C1-P2-C4-C5 -81°; C6-C7-C8-F9 55°,0.22
3,C1-P2-C4-C5 65°; C6-C7-C8-F9 -65°,0.77
4,C1-P2-C4-C5 173°; C6-C7-C8-F9 -179°,0.83
5,C1-P2-C4-C5 39°; C6-C7-C8-F9 53°,8.32

### CP(C)[C@H]1CC[C@@H](C(F)(F)F)C1=O

conformer,shape,relative energy (kJ/mol)
1,C1-P2-C4-C5 80°; C6-C7-C8-F9 66°,0.00
2,C1-P2-C4-C5 174°; C6-C7-C8-F9 -54°,1.27
3,C1-P2-C4-C5 64°; C6-C7-C8-F9 57°,4.55
4,C1-P2-C4-C5 -60°; C6-C7-C8-F9 179°,8.95
5,C1-P2-C4-C5 60°; C6-C7-C8-F9 65°,9.92

### CP(C)[C@H]1CC[C@H](C(F)F)C1=O

conformer,shape,relative energy (kJ/mol)
1,C1-P2-C4-C5 76°; C6-C7-C8-F9 67°,0.00
2,C1-P2-C4-C5 65°; C6-C7-C8-F9 64°,0.82
3,C1-P2-C4-C5 -83°; C6-C7-C8-F9 67°,1.44
4,C1-P2-C4-C5 178°; C6-C7-C8-F9 165°,6.32
5,C1-P2-C4-C5 39°; C6-C7-C8-F9 -53°,8.33

### CP(C)[C@H]1CC[C@H](C(N)=O)C1=O

conformer,shape,relative energy (kJ/mol)
1,C1-P2-C4-C5 76°; C6-C7-C8-N9 -175°; C7-C8-N9-H25 19°; hydrogen bond N9-H···O12 2.18 Å,0.00
2,C1-P2-C4-C5 -87°; C6-C7-C8-N9 -174°; C7-C8-N9-H25 20°; hydrogen bond N9-H···O12 2.13 Å,0.38
3,C1-P2-C4-C5 63°; C6-C7-C8-N9 -169°; C7-C8-N9-H25 22°; hydrogen bond N9-H···O12 2.06 Å,1.67
4,C1-P2-C4-C5 176°; C6-C7-C8-N9 -165°; C7-C8-N9-H25 23°; hydrogen bond N9-H···O12 2.02 Å,2.85

### CP(C)[C@H]1CC[C@@H](C(N)=O)C1=O

conformer,shape,relative energy (kJ/mol)
1,C1-P2-C4-C5 170°; C6-C7-C8-N9 173°; C7-C8-N9-H25 -172°; hydrogen bond N9-H···O12 2.10 Å,0.00
2,C1-P2-C4-C5 176°; C6-C7-C8-N9 -180°; C7-C8-N9-H25 -17°,4.05
3,C1-P2-C4-C5 175°; C6-C7-C8-N9 168°; C7-C8-N9-H25 -20°; hydrogen bond N9-H···O12 2.06 Å,4.42
4,C1-P2-C4-C5 164°; C6-C7-C8-N9 173°; C7-C8-N9-H25 -18°; hydrogen bond N9-H···O12 2.20 Å,5.92
5,C1-P2-C4-C5 -62°; C6-C7-C8-N9 177°; C7-C8-N9-H25 -17°; hydrogen bond N9-H···O12 2.28 Å,9.64

### CP(C)[C@H]1CC[C@H](C2CC2)C1=O

conformer,shape,relative energy (kJ/mol)
1,C1-P2-C4-C5 177°; C6-C7-C8-C9 153°,0.00
2,C1-P2-C4-C5 65°; C6-C7-C8-C9 154°,0.61
3,C1-P2-C4-C5 176°; C6-C7-C8-C9 163°,2.20
4,C1-P2-C4-C5 77°; C6-C7-C8-C9 -161°,2.29
5,C1-P2-C4-C5 165°; C6-C7-C8-C9 31°,2.64